**Calculated bond strengths (gas phase, 298.15 K, from a machine-learned potential, ±0.02 eV)**

C#CCCc1cccc(NC(C)=O)c1:

{"bond": "C-C", "radicals_formed": "C#C[CH2] + [CH2]c1cccc(NC(C)=O)c1", "bond_dissociation_enthalpy_ev": 2.901}
{"bond": "C-N", "radicals_formed": "C#CCCc1cccc([NH])c1 + acetyl radical, C[C]=O", "bond_dissociation_enthalpy_ev": 3.604}
{"bond": "C-C", "radicals_formed": "C#CCCc1cccc(N[C]=O)c1 + methyl radical, [CH3]", "bond_dissociation_enthalpy_ev": 3.809}
{"bond": "C-H", "radicals_formed": "C#C[CH]Cc1cccc(NC(C)=O)c1 + hydrogen atom, [H]", "bond_dissociation_enthalpy_ev": 3.879}
{"bond": "C-H", "radicals_formed": "C#CC[CH]c1cccc(NC(C)=O)c1 + hydrogen atom, [H]", "bond_dissociation_enthalpy_ev": 3.884}
{"bond": "N-H", "radicals_formed": "C#CCCc1cccc([N]C(C)=O)c1 + hydrogen atom, [H]", "bond_dissociation_enthalpy_ev": 4.171}
{"bond": "C-H", "radicals_formed": "C#CCCc1cccc(NC([CH2])=O)c1 + hydrogen atom, [H]", "bond_dissociation_enthalpy_ev": 4.246}
{"bond": "C-C", "radicals_formed": "C#CC[CH2] + CC(=O)Nc1c[c]ccc1", "bond_dissociation_enthalpy_ev": 4.503}
{"bond": "C-N", "radicals_formed": "C#CCCc1c[c]ccc1 + CC([NH])=O", "bond_dissociation_enthalpy_ev": 4.760}
{"bond": "C-H", "radicals_formed": "C#CCCc1c[c]cc(NC(C)=O)c1 + hydrogen atom, [H]", "bond_dissociation_enthalpy_ev": 4.889}
{"bond": "C-H", "radicals_formed": "C#CCCc1[c]c(NC(C)=O)ccc1 + hydrogen atom, [H]", "bond_dissociation_enthalpy_ev": 4.906}
{"bond": "C-H", "radicals_formed": "C#CCCc1cc[c]c(NC(C)=O)c1 + hydrogen atom, [H]", "bond_dissociation_enthalpy_ev": 4.909}
{"bond": "C-H", "radicals_formed": "C#CCCc1[c]ccc(NC(C)=O)c1 + hydrogen atom, [H]", "bond_dissociation_enthalpy_ev": 4.919}
{"bond": "C-C", "radicals_formed": "[C]#C + [CH2]Cc1cccc(NC(C)=O)c1", "bond_dissociation_enthalpy_ev": 5.449}
{"bond": "C-H", "radicals_formed": "[C]#CCCc1cccc(NC(C)=O)c1 + hydrogen atom, [H]", "bond_dissociation_enthalpy_ev": 5.775}

CN(C)CC(=O)CC=O:

{"bond": "C-N", "radicals_formed": "C[N]C + [CH2]C(=O)CC=O", "bond_dissociation_enthalpy_ev": 3.225}
{"bond": "C-C", "radicals_formed": "CN(C)C[C]=O + [CH2]C=O", "bond_dissociation_enthalpy_ev": 3.268}
{"bond": "C-C", "radicals_formed": "[CH2]C(=O)CN(C)C + formyl radical, [CH]=O", "bond_dissociation_enthalpy_ev": 3.342}
{"bond": "C-C", "radicals_formed": "[CH2]N(C)C + O=[C]CC=O", "bond_dissociation_enthalpy_ev": 3.344}
{"bond": "C-H", "radicals_formed": "CN(C)[CH]C(=O)CC=O + hydrogen atom, [H]", "bond_dissociation_enthalpy_ev": 3.360}
{"bond": "C-N", "radicals_formed": "methyl radical, [CH3] + C[N]CC(=O)CC=O", "bond_dissociation_enthalpy_ev": 3.415}
{"bond": "C-H", "radicals_formed": "CN(C)CC(=O)C[C]=O + hydrogen atom, [H]", "bond_dissociation_enthalpy_ev": 3.884}
{"bond": "C-H", "radicals_formed": "CN(C)CC(=O)[CH]C=O + hydrogen atom, [H]", "bond_dissociation_enthalpy_ev": 3.928}
{"bond": "C-H", "radicals_formed": "[CH2]N(C)CC(=O)CC=O + hydrogen atom, [H]", "bond_dissociation_enthalpy_ev": 4.119}

CC(=O)Nc1nc2ccccc2[nH]1:

{"bond": "C-N", "radicals_formed": "acetyl radical, C[C]=O + [NH]c1nc2ccccc2[nH]1", "bond_dissociation_enthalpy_ev": 3.608}
{"bond": "C-C", "radicals_formed": "methyl radical, [CH3] + O=[C]Nc1nc2ccccc2[nH]1", "bond_dissociation_enthalpy_ev": 3.967}
{"bond": "N-H", "radicals_formed": "CC(=O)[N]c1nc2ccccc2[nH]1 + hydrogen atom, [H]", "bond_dissociation_enthalpy_ev": 4.148}
{"bond": "N-H", "radicals_formed": "CC(=O)NC1=Nc2ccccc2[N]1 + hydrogen atom, [H]", "bond_dissociation_enthalpy_ev": 4.161}
{"bond": "C-H", "radicals_formed": "[CH2]C(=O)Nc1nc2ccccc2[nH]1 + hydrogen atom, [H]", "bond_dissociation_enthalpy_ev": 4.241}
{"bond": "C-H", "radicals_formed": "CC(=O)Nc1nc2c[c]ccc2[nH]1 + hydrogen atom, [H]", "bond_dissociation_enthalpy_ev": 4.900}
{"bond": "C-H", "radicals_formed": "CC(=O)Nc1nc2cc[c]cc2[nH]1 + hydrogen atom, [H]", "bond_dissociation_enthalpy_ev": 4.908}
{"bond": "C-H", "radicals_formed": "CC(=O)Nc1nc2ccc[c]c2[nH]1 + hydrogen atom, [H]", "bond_dissociation_enthalpy_ev": 4.931}
{"bond": "C-H", "radicals_formed": "CC(=O)Nc1nc2[c]cccc2[nH]1 + hydrogen atom, [H]", "bond_dissociation_enthalpy_ev": 4.961}
{"bond": "C-N", "radicals_formed": "CC([NH])=O + [c]1nc2ccccc2[nH]1", "bond_dissociation_enthalpy_ev": 5.258}

CC(C)CC(O)CN[N+](=O)[O-]:

{"bond": "N-N", "radicals_formed": "CC(C)CC(O)C[NH] + O=[N+][O-]", "bond_dissociation_enthalpy_ev": 2.170}
{"bond": "C-C", "radicals_formed": "CC(C)C[CH]O + [CH2]N[N+](=O)[O-]", "bond_dissociation_enthalpy_ev": 3.550}
{"bond": "C-C", "radicals_formed": "[CH2]C(C)C + O=[N+]([O-])NC[CH]O", "bond_dissociation_enthalpy_ev": 3.715}
{"bond": "C-C", "radicals_formed": "methyl radical, [CH3] + C[CH]CC(O)CN[N+](=O)[O-]", "bond_dissociation_enthalpy_ev": 3.768}
{"bond": "C-C", "radicals_formed": "isopropyl radical, C[CH]C + [CH2]C(O)CN[N+](=O)[O-]", "bond_dissociation_enthalpy_ev": 3.775}
{"bond": "C-N", "radicals_formed": "[CH2]C(O)CC(C)C + [NH][N+](=O)[O-]", "bond_dissociation_enthalpy_ev": 4.009}
{"bond": "C-H", "radicals_formed": "CC(C)C[C](O)CN[N+](=O)[O-] + hydrogen atom, [H]", "bond_dissociation_enthalpy_ev": 4.072}
{"bond": "C-H", "radicals_formed": "CC(C)CC(O)[CH]N[N+](=O)[O-] + hydrogen atom, [H]", "bond_dissociation_enthalpy_ev": 4.078}
{"bond": "C-H", "radicals_formed": "C[C](C)CC(O)CN[N+](=O)[O-] + hydrogen atom, [H]", "bond_dissociation_enthalpy_ev": 4.148}
{"bond": "C-O", "radicals_formed": "CC(C)C[CH]CN[N+](=O)[O-] + hydroxyl radical, [OH]", "bond_dissociation_enthalpy_ev": 4.188}
{"bond": "C-H", "radicals_formed": "CC(C)[CH]C(O)CN[N+](=O)[O-] + hydrogen atom, [H]", "bond_dissociation_enthalpy_ev": 4.269}
{"bond": "N-H", "radicals_formed": "CC(C)CC(O)C[N][N+](=O)[O-] + hydrogen atom, [H]", "bond_dissociation_enthalpy_ev": 4.357}
{"bond": "C-H", "radicals_formed": "[CH2]C(C)CC(O)CN[N+](=O)[O-] + hydrogen atom, [H]", "bond_dissociation_enthalpy_ev": 4.385}
{"bond": "O-H", "radicals_formed": "CC(C)CC([O])CN[N+](=O)[O-] + hydrogen atom, [H]", "bond_dissociation_enthalpy_ev": 4.648}

CSN1CCC(CO)CC1:

{"bond": "C-S", "radicals_formed": "methyl radical, [CH3] + OCC1CCN([S])CC1", "bond_dissociation_enthalpy_ev": 2.493}
{"bond": "N-S", "radicals_formed": "C[S] + OCC1CC[N]CC1", "bond_dissociation_enthalpy_ev": 2.700}
{"bond": "C-C", "radicals_formed": "CSN1CC[CH]CC1 + [CH2]O", "bond_dissociation_enthalpy_ev": 3.734}
{"bond": "C-H", "radicals_formed": "CSN1[CH]CC(CO)CC1 + hydrogen atom, [H]", "bond_dissociation_enthalpy_ev": 4.020}
{"bond": "C-H", "radicals_formed": "[CH2]SN1CCC(CO)CC1 + hydrogen atom, [H]", "bond_dissociation_enthalpy_ev": 4.079}
{"bond": "C-O", "radicals_formed": "[CH2]C1CCN(SC)CC1 + hydroxyl radical, [OH]", "bond_dissociation_enthalpy_ev": 4.083}
{"bond": "C-H", "radicals_formed": "CSN1CCC([CH]O)CC1 + hydrogen atom, [H]", "bond_dissociation_enthalpy_ev": 4.173}
{"bond": "C-H", "radicals_formed": "CSN1CC[C](CO)CC1 + hydrogen atom, [H]", "bond_dissociation_enthalpy_ev": 4.240}
{"bond": "C-H", "radicals_formed": "CSN1C[CH]C(CO)CC1 + hydrogen atom, [H]", "bond_dissociation_enthalpy_ev": 4.365}
{"bond": "O-H", "radicals_formed": "CSN1CCC(C[O])CC1 + hydrogen atom, [H]", "bond_dissociation_enthalpy_ev": 4.530}

c1nncc2n[nH]cc12:

{"bond": "N-H", "radicals_formed": "C1=c2cnncc2=N[N]1 + hydrogen atom, [H]", "bond_dissociation_enthalpy_ev": 4.374}
{"bond": "C-H", "radicals_formed": "[c]1nncc2n[nH]cc12 + hydrogen atom, [H]", "bond_dissociation_enthalpy_ev": 4.608}
{"bond": "C-H", "radicals_formed": "[c]1nncc2c[nH]nc12 + hydrogen atom, [H]", "bond_dissociation_enthalpy_ev": 4.649}
{"bond": "C-H", "radicals_formed": "[c]1[nH]nc2cnncc12 + hydrogen atom, [H]", "bond_dissociation_enthalpy_ev": 5.229}